## Isomers (calculated, isolated molecules, 298.15 K)

### C4H10O2 (±0.013 eV)

| isomer | relative enthalpy (eV) |
| --- | --- |
| CC(CO)CO | 0.000 |
| CO[C@H](C)CO | 0.331 |
| CCOCCO | 0.344 |
| CC[C@H](C)OO | 2.289 |

### C7H15NO2Si (±0.02 eV)

| isomer | relative enthalpy (eV) |
| --- | --- |
| C[Si](C)(C)C/C(O)=C\C(N)=O | 0.000 |
| C[Si](C)(C)/C=C/[C@H](O)C(N)=O | 0.393 |
| C[Si](C)(C)[C@H](O)/C=C/C(N)=O | 0.530 |
| C[Si](C)(C)CO/C=C/C(N)=O | 0.802 |

### C21H38N2 (±0.04 eV)

| isomer | relative enthalpy (eV) |
| --- | --- |
| C1CC[C@H]2CN(CNC3C[C@H]4CCCC[C@@H]4C3)CCCC[C@H]2C1 | 0.000 |
| CN(CC1CCCC1)[C@H]1NCC[C@@H]1C[C@H]1CC[C@H]2CCCC[C@H]21 | 0.127 |

### C18H32N2OSi (±0.014 eV)

| isomer | relative enthalpy (eV) |
| --- | --- |
| CC(C)[C@H](C[C@]12CCC[C@H]1N[C@@H]([Si](C)(C)C)C2)c1cnco1 | 0.000 |
| CC(C)[C@H](C[C@@]12CCC[C@H]1N[C@H]([Si](C)(C)C)C2)c1cnco1 | 0.474 |
| CC(C)[C@H](C[C@]12CCC[C@@H]1N[C@H]([Si](C)(C)C)C2)c1cnco1 | 0.495 |
| CC(C)[C@H](C[C@]12CCC[C@@H]1N[C@@H]([Si](C)(C)C)C2)c1cnco1 | 0.501 |